**Computed electron affinities of radicals (isolated molecules, 298.15 K, ±0.4 kcal/mol)**

radical: anion, electron affinity (kcal/mol)
- C#CNC(=S)N[NH]: C#CNC(=S)N[NH-], 42.1
- C#CNC(=S)[N]N: C#CNC(=S)[N-]N, 54.6
- [O]C(CF)CCl: [O-]C(CF)CCl, 62.0
- C#C[N]C(=S)NN: C#C[N-]C(=S)NN, 72.2
- [C]#CNC(=S)NN: [C-]#CNC(=S)NN, 75.6